# Tautomers, calculated (gas phase, 298.15 K, from a machine-learned potential, ±0.6 kcal/mol)

{"tautomer_a": "N#Cc1cccc(C(O)=CC(F)(F)F)c1", "tautomer_b": "N#Cc1cccc(C(=O)CC(F)(F)F)c1", "delta_h_a_to_b_kcal_per_mol": -7.9, "delta_g_a_to_b_kcal_per_mol": -7.9}
{"tautomer_a": "CC(C)(C)CC(=O)SC=C(O)O", "tautomer_b": "CC(C)(C)CC(=O)SCC(=O)O", "delta_h_a_to_b_kcal_per_mol": -19.5, "delta_g_a_to_b_kcal_per_mol": -19.9}
{"tautomer_a": "CC(C)(C)C=C(O)SCC(=O)O", "tautomer_b": "CC(C)(C)CC(=O)SCC(=O)O", "delta_h_a_to_b_kcal_per_mol": -17.8, "delta_g_a_to_b_kcal_per_mol": -17.9}
{"tautomer_a": "CC(C)(C)C=C(O)SC=C(O)O", "tautomer_b": "CC(C)(C)CC(=O)SCC(=O)O", "delta_h_a_to_b_kcal_per_mol": -38.3, "delta_g_a_to_b_kcal_per_mol": -38.2}
{"tautomer_a": "COC1C=NC=CC1=S", "tautomer_b": "COc1cnccc1S", "delta_h_a_to_b_kcal_per_mol": -32.3, "delta_g_a_to_b_kcal_per_mol": -32.0}
{"tautomer_a": "COc1c[nH]ccc1=S", "tautomer_b": "COc1cnccc1S", "delta_h_a_to_b_kcal_per_mol": -10.0, "delta_g_a_to_b_kcal_per_mol": -10.0}
{"tautomer_a": "CSc1cnc(S(C)(=O)=O)[nH]1", "tautomer_b": "CSc1c[nH]c(S(C)(=O)=O)n1", "delta_h_a_to_b_kcal_per_mol": -0.2, "delta_g_a_to_b_kcal_per_mol": -0.2}
{"tautomer_a": "C=C(O)OCC(=O)Nc1cccc(C(F)(F)F)c1", "tautomer_b": "CC(=O)OCC(=O)Nc1cccc(C(F)(F)F)c1", "delta_h_a_to_b_kcal_per_mol": -26.2, "delta_g_a_to_b_kcal_per_mol": -26.0}
{"tautomer_a": "C=C(O)OC=C(O)Nc1cccc(C(F)(F)F)c1", "tautomer_b": "CC(=O)OCC(=O)Nc1cccc(C(F)(F)F)c1", "delta_h_a_to_b_kcal_per_mol": -51.0, "delta_g_a_to_b_kcal_per_mol": -51.1}
{"tautomer_a": "C=C(O)OCC(O)=Nc1cccc(C(F)(F)F)c1", "tautomer_b": "CC(=O)OCC(=O)Nc1cccc(C(F)(F)F)c1", "delta_h_a_to_b_kcal_per_mol": -38.9, "delta_g_a_to_b_kcal_per_mol": -39.7}
{"tautomer_a": "CC(=O)OC=C(O)Nc1cccc(C(F)(F)F)c1", "tautomer_b": "CC(=O)OCC(=O)Nc1cccc(C(F)(F)F)c1", "delta_h_a_to_b_kcal_per_mol": -24.9, "delta_g_a_to_b_kcal_per_mol": -25.0}
{"tautomer_a": "C#Cc1cccc(N=CC(O)O)c1", "tautomer_b": "C#Cc1cccc(NCC(=O)O)c1", "delta_h_a_to_b_kcal_per_mol": -22.2, "delta_g_a_to_b_kcal_per_mol": -22.1}
{"tautomer_a": "C#Cc1cccc(NC=C(O)O)c1", "tautomer_b": "C#Cc1cccc(NCC(=O)O)c1", "delta_h_a_to_b_kcal_per_mol": -21.7, "delta_g_a_to_b_kcal_per_mol": -21.9}